Deprotonation enthalpy by substituent, computed (gas phase, 298.15 K, from a machine-learned potential, ±0.5 kcal/mol)

| substituent | molecule | product | deprotonation enthalpy (kcal/mol) |
| --- | --- | --- | --- |
| hydroxymethyl | CS(=O)(=O)C(N)C(=O)NCCO | CS(=O)(=O)C(N)C(=O)[N-]CCO | 337.7 |
| aminomethyl | CS(=O)(=O)C(N)C(=O)NCCN | CS(=O)(=O)C(N)C(=O)[N-]CCN | 342.3 |
| H | CNC(=O)C(N)S(C)(=O)=O | C[N-]C(=O)C(N)S(C)(=O)=O | 345.6 |
| cyclopropyl | CS(=O)(=O)C(N)C(=O)NCC1CC1 | CS(=O)(=O)C(N)C(=O)[N-]CC1CC1 | 343.6 |
| nitro | CS(=O)(=O)C(N)C(=O)NC[N+](=O)[O-] | CS(=O)(=O)C(N)C(=O)[N-]C[N+](=O)[O-] | 331.1 |